## Deprotonation enthalpies of Nc1ccncc1CO (calculated, isolated molecules, 298.15 K, ±0.5 kcal/mol)

ion formed: atom | deprotonation enthalpy (kcal/mol)
- [NH-]c1ccncc1CO: N | 348.6
- Nc1ccncc1C[O-]: O | 357.5